Calculated binding of pairs of molecules (isolated molecules, best geometry found, against the relaxed molecules far apart, from a machine-learned potential, ±0.1 kcal/mol)

| pair | energy gained on contact (kcal/mol) |
| --- | --- |
| C#C with CC=O | 3.5 |
| Fc1cnc[nH]1 with CBr | 4.5 |
| S=CCCCl with c1ccsc1 | 4.6 |
| CN(C)/C=C/O with C=O | 5.7 |
| NC[C@@H](Br)CF with CO | 6.5 |
| O=C(O)NCl with CCO | 10.6 |